**Acidities (computed, isolated molecules, 298.15 K, ±0.6 kcal/mol)**

**CC(=O)CNC(=O)OCN(C)C**

ion formed: atom; deprotonation enthalpy (kcal/mol)
- CC(=O)C[N-]C(=O)OCN(C)C: N; 349.8
- CC(=O)[CH-]NC(=O)OCN(C)C: C; 354.3
- [CH2-]C(=O)CNC(=O)OCN(C)C: C; 356.2

**CC(=O)CNC(=O)OCNC(C)=O**

- CC(=O)C[N-]C(=O)OCNC(C)=O: N; 344.4
- CC(=O)[CH-]NC(=O)OCNC(C)=O: C; 349.7
- CC(=O)CNC(=O)OC[N-]C(C)=O: N; 350.2
- [CH2-]C(=O)CNC(=O)OCNC(C)=O: C; 352.6
- [CH2-]C(=O)NCOC(=O)NCC(C)=O: C; 364.1

**CC(=O)CNC(=O)OCOC(C)=O**

- CC(=O)C[N-]C(=O)OCOC(C)=O: N; 349.3
- CC(=O)[CH-]NC(=O)OCOC(C)=O: C; 351.1
- [CH2-]C(=O)CNC(=O)OCOC(C)=O: C; 353.7
- [CH2-]C(=O)OCOC(=O)NCC(C)=O: C; 358.2

**CC(=O)CNC(=O)OC[N+](=O)[O-]**

- CC(=O)C[N-]C(=O)OC[N+](=O)[O-]: N; 339.6
- CC(=O)CNC(=O)O[CH-][N+](=O)[O-]: C; 343.2
- CC(=O)[CH-]NC(=O)OC[N+](=O)[O-]: C; 346.9
- [CH2-]C(=O)CNC(=O)OC[N+](=O)[O-]: C; 349.8